Binding of pairs of molecules, calculated (gas phase, best geometry found, against the relaxed molecules far apart, ±0.004 eV)

pair: interaction energy (eV) | closest contact
furan, c1ccoc1 with acetic acid, CC(=O)O: -0.199 | C···H 2.36 Å
N#CC=S with ethylene oxide, C1CO1: -0.253 | H···O 2.50 Å
C=C[C@@H](Cl)CC with ethylene, C=C: -0.125 | H···H 2.67 Å
methanethiol, CS with dimethyl sulfone, CS(C)(=O)=O: -0.237 | H···O 2.47 Å
[O-][N+]#CC1CC1 with ethanol, CCO: -0.261 | O···H 2.03 Å
O=C/C=C/Cl with benzene, c1ccccc1: -0.209 | H···C 2.71 Å

17
c1ccoc1 and CC(=O)O, interaction energy -0.199 eV
C -0.96 2.32 -1.41
C 0.18 1.54 -1.02
C 0.13 0.41 -1.78
O -0.95 0.44 -2.61
C -1.60 1.61 -2.36
H -1.25 3.28 -1.02
H 0.94 1.78 -0.30
H 0.77 -0.45 -1.84
H -2.49 1.78 -2.94
C 0.87 -2.20 2.62
C 0.80 -1.30 1.43
O 1.71 -1.09 0.66
O -0.40 -0.72 1.31
H 1.86 -2.65 2.68
H 0.66 -1.63 3.52
H 0.11 -2.97 2.53
H -0.38 -0.16 0.52

12
N#CC=S and C1CO1, interaction energy -0.253 eV
N -0.04 -0.13 -2.27
C 0.94 -0.06 -1.65
C 2.14 0.01 -0.88
S 3.39 0.95 -1.30
H 2.14 -0.59 0.02
C -1.16 0.70 0.93
C -1.40 -0.73 0.79
O -0.09 -0.24 1.09
H -1.10 1.31 0.04
H -1.45 1.20 1.84
H -1.87 -1.27 1.60
H -1.50 -1.15 -0.20

21
C=C[C@@H](Cl)CC and C=C, interaction energy -0.125 eV
C -0.03 -0.48 -2.48
C -0.99 -0.12 -1.63
C -0.79 -0.05 -0.15
Cl -1.05 1.66 0.37
C -1.73 -0.97 0.61
C -1.49 -0.98 2.11
H -0.22 -0.54 -3.54
H 0.96 -0.72 -2.12
H -1.98 0.14 -1.99
H 0.25 -0.26 0.10
H -2.76 -0.68 0.39
H -1.59 -1.97 0.20
H -1.66 0.01 2.54
H -0.47 -1.27 2.34
H -2.16 -1.68 2.60
C 2.58 1.44 -0.55
C 2.66 1.19 0.76
H 3.40 1.23 -1.22
H 1.68 1.87 -0.98
H 1.84 1.42 1.42
H 3.56 0.77 1.20